Relaxed molecules: calculated positions (pm); atoms in no particular order

atom,x (pm),y (pm),z (pm)
H1,65.0,-53.0,-351.5
C2,-2.3,7.2,76.9
H3,-80.9,-37.4,-451.6
H4,-137.0,190.1,-447.0
C5,41.6,-85.4,165.3
C6,102.2,-107.3,539.2
C7,-44.1,-41.9,-349.4
H8,70.5,-3.4,559.9
H9,125.5,-247.4,373.6
H10,-119.1,282.1,-297.4
H11,-84.7,182.1,-102.0
H12,-30.1,105.0,115.2
C13,95.4,-146.5,399.2
C14,52.7,-58.7,305.9
N15,-85.1,77.7,-279.5
C16,-14.8,-13.0,-64.5
H17,13.0,-109.6,-104.7
C18,-60.5,85.7,-145.4
H19,24.1,40.9,339.0
C20,-78.0,200.4,-356.2
H21,-86.9,-129.5,-301.0
O22,139.1,-179.7,629.5
H23,69.7,-184.1,130.2
H24,24.8,225.8,-384.1

Bonds of each atom but hydrogen, with their lengths:
C2: C5 135.3, H12 108.6, C16 143.4
C5: C2 135.3, C14 143.5, H23 108.5
C6: H8 110.6, C13 145.5, O22 121.5
C7: H1 109.7, H3 108.7, N15 144.5, H21 108.8
C13: C6 145.5, H9 108.4, C14 135.0
C14: C5 143.5, C13 135.0, H19 108.8
N15: C7 144.5, C18 136.6, C20 144.9
C16: C2 143.4, H17 108.3, C18 135.6
C18: H11 108.5, N15 136.6, C16 135.6
C20: H4 108.8, H10 108.7, N15 144.9, H24 109.5
O22: C6 121.5

Double bonds: C2=C5, C6=O22, C13=C14, C16=C18

SMILES: CN(C)/C=C/C=C/C=C/C=O

Atoms in the order of the SMILES: C7, N15, C20, C18, C16, C2, C5, C14, C13, C6, O22

atom,x (pm),y (pm),z (pm)
H1,-37.5,68.0,-302.4
H2,95.1,171.3,196.6
C3,-0.4,123.4,-216.5
H4,-24.6,277.9,10.6
C5,-186.9,11.7,-93.0
C6,30.0,108.3,137.1
H7,-242.9,-4.4,-2.2
O8,-109.0,142.4,148.7
C9,131.9,-289.2,135.2
H10,-215.0,-43.2,-181.7
H11,238.9,-301.1,151.7
H12,103.3,94.0,-198.5
C13,-43.9,172.0,26.0
H14,0.1,229.6,-241.3
H15,106.6,-335.7,40.2
C16,95.5,-148.0,135.1
C17,-84.3,96.7,-95.3
H18,79.3,-342.1,214.4
C19,63.9,-31.6,135.2

Bonds of each atom but hydrogen, with their lengths:
C3: H1 108.7, H12 109.3, H14 109.1, C17 149.8
C5: H7 107.9, H10 108.0, C17 133.3
C6: H2 108.4, O8 143.6, C13 147.9, C19 144.0
O8: C6 143.6, C13 142.0
C9: H11 108.9, H15 108.8, C16 145.8, H18 108.8
C13: H4 108.7, C6 147.9, O8 142.0, C17 148.4
C16: C9 145.8, C19 120.6
C17: C3 149.8, C5 133.3, C13 148.4
C19: C6 144.0, C16 120.6

Double bond: C5=C17
Triple bond: C16#C19

SMILES: C=C(C)[C@H]1O[C@H]1C#CC

Atoms in the order of the SMILES: C5, C17, C3, C13, O8, C6, C19, C16, C9